Calculated bond dissociation enthalpy by substituent (gas phase, 298.15 K, ±0.5 kcal/mol)

substituent	molecule	product	bond dissociation enthalpy (kcal/mol)
2-furyl	C=COC(C=C)c1ccco1	C=[C]C(OC=C)c1ccco1 + [H]	110.4
methylthio	C=COC(C=C)SC	C=[C]C(OC=C)SC + [H]	110.6
chloromethyl	C=COC(C=C)CCl	C=[C]C(CCl)OC=C + [H]	109.1
allyl	C=CCC(C=C)OC=C	C=[C]C(CC=C)OC=C + [H]	109.1
carboxy	C=COC(C=C)C(=O)O	C=[C]C(OC=C)C(=O)O + [H]	111.3
nitro	C=COC(C=C)[N+](=O)[O-]	C=[C]C(OC=C)[N+](=O)[O-] + [H]	111.6
methyl	C=COC(C)C=C	C=[C]C(C)OC=C + [H]	108.8
phenoxy	C=COC(C=C)Oc1ccccc1	C=[C]C(OC=C)Oc1ccccc1 + [H]	110.8
cyano	C=COC(C#N)C=C	C=[C]C(C#N)OC=C + [H]	111.4
isopropenyl	C=COC(C=C)C(=C)C	C=[C]C(OC=C)C(=C)C + [H]	109.8
bromo	C=COC(Br)C=C	C=[C]C(Br)OC=C + [H]	109.2
silyl	C=COC([SiH3])C=C	C=[C]C([SiH3])OC=C + [H]	108.3
ethynyl	C#CC(C=C)OC=C	C#CC([C]=C)OC=C + [H]	110.7
hydroxy	C=COC(O)C=C	C=[C]C(O)OC=C + [H]	110.7
dimethylamino	C=COC(C=C)N(C)C	C=[C]C(OC=C)N(C)C + [H]	109.6
trifluoromethoxy	C=COC(C=C)OC(F)(F)F	C=[C]C(OC=C)OC(F)(F)F + [H]	111.5
trimethylsilyl	C=COC(C=C)[Si](C)(C)C	C=[C]C(OC=C)[Si](C)(C)C + [H]	107.8
methoxycarbonyl	C=COC(C=C)C(=O)OC	C=[C]C(OC=C)C(=O)OC + [H]	110.8
phenyl	C=COC(C=C)c1ccccc1	C=[C]C(OC=C)c1ccccc1 + [H]	109.5
propargyl	C#CCC(C=C)OC=C	C#CCC([C]=C)OC=C + [H]	109.4

substituent	molecule	product	bond dissociation enthalpy (kcal/mol)
carbamoyl	NC(=O)CC(=O)c1ccccc1	NC(=O)C[C]=O + [c]1ccccc1	99.3
amino	NCC(=O)c1ccccc1	NC[C]=O + [c]1ccccc1	97.4
hydroxymethyl	O=C(CCO)c1ccccc1	O=[C]CCO + [c]1ccccc1	99.1
carboxy	O=C(O)CC(=O)c1ccccc1	O=[C]CC(=O)O + [c]1ccccc1	99.4
phenyl	O=C(Cc1ccccc1)c1ccccc1	O=[C]Cc1ccccc1 + [c]1ccccc1	98.3
trifluoromethyl	O=C(CC(F)(F)F)c1ccccc1	O=[C]CC(F)(F)F + [c]1ccccc1	98.2
fluoro	O=C(CF)c1ccccc1	O=[C]CF + [c]1ccccc1	97.6
benzyl	O=C(CCc1ccccc1)c1ccccc1	O=[C]CCc1ccccc1 + [c]1ccccc1	97.9
chloro	O=C(CCl)c1ccccc1	O=[C]CCl + [c]1ccccc1	97.3
acetoxy	CC(=O)OCC(=O)c1ccccc1	CC(=O)OC[C]=O + [c]1ccccc1	98.4
vinyl	C=CCC(=O)c1ccccc1	C=CC[C]=O + [c]1ccccc1	97.6
methylsulfonyl	CS(=O)(=O)CC(=O)c1ccccc1	CS(=O)(=O)C[C]=O + [c]1ccccc1	100.9
hydroxy	O=C(CO)c1ccccc1	O=[C]CO + [c]1ccccc1	100.8
mercapto	O=C(CS)c1ccccc1	O=[C]CS + [c]1ccccc1	97.8
methyl	CCC(=O)c1ccccc1	CC[C]=O + [c]1ccccc1	97.8
acetyl	CC(=O)CC(=O)c1ccccc1	CC(=O)C[C]=O + [c]1ccccc1	99.0
methoxy	COCC(=O)c1ccccc1	COC[C]=O + [c]1ccccc1	97.0
isopropyl	CC(C)CC(=O)c1ccccc1	CC(C)C[C]=O + [c]1ccccc1	97.6
ethyl	CCCC(=O)c1ccccc1	CCC[C]=O + [c]1ccccc1	97.7
nitro	O=C(C[N+](=O)[O-])c1ccccc1	O=[C]C[N+](=O)[O-] + [c]1ccccc1	99.4